Proton affinities, calculated (isolated molecules, 298.15 K, machine-learned potential, ±3 kJ/mol):

CC(C)n1nnnc1S

ion formed	atom	proton affinity (kJ/mol)
CC(C)n1nn[nH+]c1S	N	891.5
CC(C)n1n[nH+]nc1S	N	889.9
CC(C)n1[nH+]nnc1S	N	835.4
CC(C)n1nnnc1[SH2+]	S	699.1

CC(C1([N+](=O)[O-])CC(C)(B(O)O)C1)C1(C(F)(F)F)CO1

ion formed	atom	proton affinity (kJ/mol)
CC(C1([N+](=O)[O-])CC(C)(B(O)O)C1)C1(C(F)(F)F)C[OH+]1	O	759.4

CC(C1CCCCC1)C1(NC(=O)c2ccccc2)CN1

ion formed	atom	proton affinity (kJ/mol)
CC(C1CCCCC1)C1(NC(=O)c2ccccc2)C[NH2+]1	N	983.1
CC(C1CCCCC1)C1(NC(=[OH+])c2ccccc2)CN1	O	923.5